Electron affinities of radicals, calculated (isolated molecules, 298.15 K, ±0.02 eV)

radical: anion | electron affinity (eV)
- [C]#Cc1ccnc(C=O)c1: [C-]#Cc1ccnc(C=O)c1 | 3.851